## Proton affinities of COC(=O)CC(=O)OC(C)Cc1ccc(F)cc1, computed (isolated molecules, 298.15 K, from a machine-learned potential, ±0.7 kcal/mol)

ion formed: atom | proton affinity (kcal/mol)
COC(=O)CC(=[OH+])OC(C)Cc1ccc(F)cc1: O | 215.8